# Dissociation curves (computed, isolated molecules, molecules kept rigid in the shapes that they have in contact, zero with the same shapes far apart, ±0.004 eV)

## NCCC(N)=O and O=c1cc[nH]c(=O)[nH]1, O···H

distance (Å),interaction energy (eV)
1.38,-0.331
1.58,-0.646
1.78,-0.714
1.98,-0.678
2.18,-0.602
2.48,-0.477
2.78,-0.369
3.28,-0.239
3.78,-0.158
4.78,-0.076
5.78,-0.041
7.78,-0.018

## C/C=C/C#N and CC(C)=O, N···C

distance (Å),interaction energy (eV)
2.83,-0.201
3.03,-0.278
3.23,-0.297
3.43,-0.285
3.63,-0.260
3.93,-0.215
4.23,-0.173
4.73,-0.119
5.23,-0.083
6.23,-0.044
7.23,-0.027
9.23,-0.012

## CSCCl and CNC(C)=O, S···C

distance (Å),interaction energy (eV)
3.26,-0.144
3.46,-0.246
3.66,-0.270
3.86,-0.256
4.06,-0.226
4.36,-0.177
4.66,-0.135
5.16,-0.084
5.66,-0.054
6.66,-0.025
7.66,-0.013
9.66,-0.005

## CC[C@@H](N)C#N and CBr, H···Br

distance (Å),interaction energy (eV)
2.43,-0.140
2.63,-0.213
2.83,-0.231
3.03,-0.220
3.23,-0.197
3.53,-0.158
3.83,-0.123
4.33,-0.080
4.83,-0.052
5.83,-0.025
6.83,-0.013
8.83,-0.005

## CP and ClCl, P···Cl

distance (Å),interaction energy (eV)
2.50,-0.111
2.70,-0.177
2.90,-0.193
3.10,-0.183
3.30,-0.161
3.60,-0.123
3.90,-0.089
4.40,-0.051
4.90,-0.029
5.90,-0.009
6.90,-0.003
8.90,-0.001

## COC(C)=O and CO, O···H

distance (Å),interaction energy (eV)
1.51,-0.094
1.71,-0.267
1.91,-0.304
2.11,-0.285
2.31,-0.246
2.61,-0.186
2.91,-0.137
3.41,-0.083
3.91,-0.052
4.91,-0.024
5.91,-0.013
7.91,-0.005